# Proton affinities, calculated (isolated molecules, 298.15 K, machine-learned potential, ±0.5 kcal/mol)

## [N-]=[N+]=NC=Cc1ccncc1

| ion formed | atom | proton affinity (kcal/mol) |
| --- | --- | --- |
| [N-]=[N+]=NC=Cc1cc[nH+]cc1 | N | 230.3 |

## C#CC(C=C)NC=C

| ion formed | atom | proton affinity (kcal/mol) |
| --- | --- | --- |
| C#CC(C=C)[NH2+]C=C | N | 214.6 |

## C#CC(C=C)NC=CCC(C)=O

| ion formed | atom | proton affinity (kcal/mol) |
| --- | --- | --- |
| C#CC(C=C)[NH2+]C=CCC(C)=O | N | 225.9 |

## C#CC(C=C)NC=COC

| ion formed | atom | proton affinity (kcal/mol) |
| --- | --- | --- |
| C#CC(C=C)[NH2+]C=COC | N | 224.3 |
| C#CC(C=C)NC=C[OH+]C | O | 200.9 |

## C#CC=CNC(C=C)C(=O)O

| ion formed | atom | proton affinity (kcal/mol) |
| --- | --- | --- |
| C#CC=C[NH2+]C(C=C)C(=O)O | N | 214.4 |
| C#CC=CNC(C=C)C(O)=[OH+] | O | 196.8 |

## C#CC=CNC(C=C)N(C)C

| ion formed | atom | proton affinity (kcal/mol) |
| --- | --- | --- |
| C#CC=CNC(C=C)[NH+](C)C | N | 233.4 |
| C#CC=C[NH2+]C(C=C)N(C)C | N | 217.4 |

## C#CC=CNC(C=C)NC(C)=O

| ion formed | atom | proton affinity (kcal/mol) |
| --- | --- | --- |
| C#CC=C[NH2+]C(C=C)NC(C)=O | N | 220.6 |
| C#CC=CNC(C=C)NC(C)=[OH+] | O | 219.2 |

## C#CCC(C=C)NC=C

| ion formed | atom | proton affinity (kcal/mol) |
| --- | --- | --- |
| C#CCC(C=C)[NH2+]C=C | N | 219.9 |

## C#CCC=CNC(C=C)Oc1ccccc1

| ion formed | atom | proton affinity (kcal/mol) |
| --- | --- | --- |
| C#CCC=C[NH2+]C(C=C)Oc1ccccc1 | N | 223.3 |

## C=CC(Br)NC=CCc1ccccc1

| ion formed | atom | proton affinity (kcal/mol) |
| --- | --- | --- |
| C=CC(Br)[NH2+]C=CCc1ccccc1 | N | 216.9 |

## C=CC(C#CC)NC=CC1CCC1

| ion formed | atom | proton affinity (kcal/mol) |
| --- | --- | --- |
| C=CC(C#CC)[NH2+]C=CC1CCC1 | N | 223.8 |

## C=CC(C#CC)NC=C[SiH3]

| ion formed | atom | proton affinity (kcal/mol) |
| --- | --- | --- |
| C=CC(C#CC)[NH2+]C=C[SiH3] | N | 216.9 |